# Proton affinities of COc1cccc(Cc2ccccc2)n1, calculated (isolated molecules, 298.15 K, ±0.6 kcal/mol)

| ion formed | atom | proton affinity (kcal/mol) |
| --- | --- | --- |
| COc1cccc(Cc2ccccc2)[nH+]1 | N | 231.5 |
| C[OH+]c1cccc(Cc2ccccc2)n1 | O | 189.5 |